Electron affinities of radicals (computed, isolated molecules, 298.15 K, ±0.5 kcal/mol)

radical: anion, electron affinity (kcal/mol)
[C]#Cc1ccncn1: [C-]#Cc1ccncn1, 86.5
[C]#Cc1nccc(-c2ccccc2)n1: [C-]#Cc1nccc(-c2ccccc2)n1, 81.3
[C]#Cc1nccc(-c2cccs2)n1: [C-]#Cc1nccc(-c2cccs2)n1, 81.7
[C]#Cc1nccc(Br)n1: [C-]#Cc1nccc(Br)n1, 86.6